**Computed reaction thermochemistry (isolated molecules, 298.15 K, machine-learned potential, ±2 kJ/mol)**

reaction: type; ΔH (kJ/mol); ΔG (kJ/mol); log10 K
- CSCC=NCN + C (methane) → C=NCN + CCSC: exchange of groups with methane; 38; 30; -5.3
- CSCC=NCN + [H][H] (hydrogen) → CSCCNCN: hydrogenation of the C=N bond; -84; -46; 8.0
- CSCC=NCN + C (methane) → CC=NCN + CSC (dimethyl sulfide): exchange of groups with methane; 15; 8; -1.4
- CSCC=NCN + ClCl (chlorine) → CSCC=NC(N)Cl + Cl (hydrogen chloride): chlorination of a saturated carbon; -145; -141; 24.7
- O=CC(O)C(O)Cl + O (water) → OC(O)C(O)C(O)Cl: hydration of the carbonyl group; -47; 2; -0.4
- O=CC(O)C(O)Cl + NO (hydroxylamine) → ON=CC(O)C(O)Cl + O (water): oxime formation; -55; -50; 8.8
- O=CC(O)C(O)Cl + CO (methanol) → COC(O)C(O)C(O)Cl: addition of methanol to the carbonyl group; -69; -13; 2.4
- O=CC(O)C(O)Cl + ClCl (chlorine) → O=CC(O)(Cl)C(O)Cl + Cl (hydrogen chloride): chlorination of a saturated carbon; -131; -128; 22.5
- C=CCC(Cl)=NO + C=CC=C (1,3-butadiene) → ON=C(Cl)CC1CC=CCC1: Diels-Alder reaction with 1,3-butadiene; -172; -109; 19.1
- C=CCC(Cl)=NO + [H][H] (hydrogen) → CCCC(Cl)=NO: hydrogenation of the C=C bond; -132; -94; 16.5
- C=CCC(Cl)=NO + O (water) → CC(O)CC(Cl)=NO: addition of water to the C=C bond; -57; -9; 1.6
- C=CCC(Cl)=NO + O (water) → OCCCC(Cl)=NO: addition of water to the C=C bond; -44; 6; -1.1
- FC(F)Cn1ccnc1 + ClCl (chlorine) → FC(F)C(Cl)n1ccnc1 + Cl (hydrogen chloride): chlorination of a saturated carbon; -105; -101; 17.7
- FC(F)Cn1ccnc1 + ClCl (chlorine) → FC(F)(Cl)Cn1ccnc1 + Cl (hydrogen chloride): chlorination of a saturated carbon; -122; -118; 20.7
- FC(F)Cn1ccnc1 + C (methane) → CCn1ccnc1 + FCF: exchange of groups with methane; 26; 18; -3.1
- CC(C)CC(=O)NCF + C (methane) → CC (ethane) + CCCC(=O)NCF: exchange of groups with methane; 14; 9; -1.5
- CC(C)CC(=O)NCF + O (water) → CC(C)CC(=O)O + NCF: hydrolysis of the C(=O)-N bond; -1; -6; 1.1
- CC(C)CC(=O)NCF + ClCl (chlorine) → CC(CCl)CC(=O)NCF + Cl (hydrogen chloride): chlorination of a saturated carbon; -121; -118; 20.7
- CC(C)CC(=O)NCF + ClCl (chlorine) → CC(C)(Cl)CC(=O)NCF + Cl (hydrogen chloride): chlorination of a saturated carbon; -138; -134; 23.5
- CCN=CCC(=O)O + ClCl (chlorine) → O=C(O)CC=NCCCl + Cl (hydrogen chloride): chlorination of a saturated carbon; -117; -113; 19.8
- CCN=CCC(=O)O + ClCl (chlorine) → CCN=CC(Cl)C(=O)O + Cl (hydrogen chloride): chlorination of a saturated carbon; -96; -94; 16.4
- CCN=CCC(=O)O + [H][H] (hydrogen) → CCNCCC(=O)O: hydrogenation of the C=N bond; -88; -50; 8.7
- CCN=CCC(=O)O + CO (methanol) → CCN=CCC(=O)OC + O (water): esterification with methanol; -15; -12; 2.0